## Conformers, calculated (isolated molecules, atoms numbered as in the SMILES, hydrogens last, machine-learned potential, ±0.1 kcal/mol)

### OCNCS

| conformer | shape | ΔE (kcal/mol) |
| --- | --- | --- |
| 1 | H6-O1-C2-N3 66°; O1-C2-N3-C4 59°; C2-N3-C4-S5 -82°; N3-C4-S5-H12 67° | 0.00 |
| 2 | H6-O1-C2-N3 52°; O1-C2-N3-C4 74°; C2-N3-C4-S5 66°; N3-C4-S5-H12 75° | 0.11 |
| 3 | H6-O1-C2-N3 -65°; O1-C2-N3-C4 78°; C2-N3-C4-S5 -66°; N3-C4-S5-H12 163° | 0.32 |
| 4 | H6-O1-C2-N3 -179°; O1-C2-N3-C4 63°; C2-N3-C4-S5 -88°; N3-C4-S5-H12 59° | 0.93 |
| 5 | H6-O1-C2-N3 74°; O1-C2-N3-C4 57°; C2-N3-C4-S5 -177°; N3-C4-S5-H12 -60° | 1.10 |

### OCNCc1ccccc1

| conformer | shape | ΔE (kcal/mol) |
| --- | --- | --- |
| 1 | H11-O1-C2-N3 86°; O1-C2-N3-C4 -58°; C2-N3-C4-C5 -62°; N3-C4-C5-C6 129° | 0.00 |
| 2 | H11-O1-C2-N3 65°; O1-C2-N3-C4 -79°; C2-N3-C4-C5 58°; N3-C4-C5-C6 -103° | 0.28 |
| 3 | H11-O1-C2-N3 74°; O1-C2-N3-C4 56°; C2-N3-C4-C5 68°; N3-C4-C5-C6 58° | 0.41 |
| 4 | H11-O1-C2-N3 -74°; O1-C2-N3-C4 -56°; C2-N3-C4-C5 -177°; N3-C4-C5-C6 55° | 0.45 |
| 5 | H11-O1-C2-N3 177°; O1-C2-N3-C4 -61°; C2-N3-C4-C5 -175°; N3-C4-C5-C6 -135° | 0.89 |

### SCNCCc1ccccc1

| conformer | shape | ΔE (kcal/mol) |
| --- | --- | --- |
| 1 | H12-S1-C2-N3 -76°; S1-C2-N3-C4 65°; C2-N3-C4-C5 178°; N3-C4-C5-C6 62°; C4-C5-C6-C7 77° | 0.00 |
| 2 | H12-S1-C2-N3 -87°; S1-C2-N3-C4 58°; C2-N3-C4-C5 82°; N3-C4-C5-C6 -71°; C4-C5-C6-C7 -65° | 1.13 |
| 3 | H12-S1-C2-N3 -74°; S1-C2-N3-C4 61°; C2-N3-C4-C5 67°; N3-C4-C5-C6 176°; C4-C5-C6-C7 -82° | 1.38 |
| 4 | H12-S1-C2-N3 -75°; S1-C2-N3-C4 64°; C2-N3-C4-C5 171°; N3-C4-C5-C6 -69°; C4-C5-C6-C7 90° | 1.57 |
| 5 | H12-S1-C2-N3 -60°; S1-C2-N3-C4 -74°; C2-N3-C4-C5 -177°; N3-C4-C5-C6 63°; C4-C5-C6-C7 78° | 1.61 |

### SCNCCl

| conformer | shape | ΔE (kcal/mol) |
| --- | --- | --- |
| 1 | H6-S1-C2-N3 -64°; S1-C2-N3-C4 -68°; C2-N3-C4-Cl5 -62° | 0.00 |
| 2 | H6-S1-C2-N3 -65°; S1-C2-N3-C4 96°; C2-N3-C4-Cl5 -66° | 0.03 |
| 3 | H6-S1-C2-N3 62°; S1-C2-N3-C4 -180°; C2-N3-C4-Cl5 -62° | 0.10 |
| 4 | H6-S1-C2-N3 90°; S1-C2-N3-C4 -61°; C2-N3-C4-Cl5 -58° | 0.48 |
| 5 | H6-S1-C2-N3 -90°; S1-C2-N3-C4 178°; C2-N3-C4-Cl5 -63° | 1.30 |

### SCNCS

| conformer | shape | ΔE (kcal/mol) |
| --- | --- | --- |
| 1 | H6-S1-C2-N3 84°; S1-C2-N3-C4 -59°; C2-N3-C4-S5 -65°; N3-C4-S5-H12 -59° | 0.00 |
| 2 | H6-S1-C2-N3 61°; S1-C2-N3-C4 70°; C2-N3-C4-S5 60°; N3-C4-S5-H12 74° | 0.19 |
| 3 | H6-S1-C2-N3 -74°; S1-C2-N3-C4 -61°; C2-N3-C4-S5 175°; N3-C4-S5-H12 60° | 0.34 |
| 4 | H6-S1-C2-N3 -65°; S1-C2-N3-C4 -61°; C2-N3-C4-S5 93°; N3-C4-S5-H12 -66° | 0.47 |
| 5 | H6-S1-C2-N3 -58°; S1-C2-N3-C4 -176°; C2-N3-C4-S5 176°; N3-C4-S5-H12 58° | 2.08 |

### c1ccc(CCNCCc2ccccc2)cc1

| conformer | shape | ΔE (kcal/mol) |
| --- | --- | --- |
| 1 | C3-C4-C5-C6 94°; C4-C5-C6-N7 -60°; C5-C6-N7-C8 -69°; C6-N7-C8-C9 178°; N7-C8-C9-C10 -67° | 0.00 |
| 2 | C3-C4-C5-C6 93°; C4-C5-C6-N7 -65°; C5-C6-N7-C8 176°; C6-N7-C8-C9 -93°; N7-C8-C9-C10 62° | 2.00 |
| 3 | C3-C4-C5-C6 74°; C4-C5-C6-N7 57°; C5-C6-N7-C8 63°; C6-N7-C8-C9 180°; N7-C8-C9-C10 -180° | 2.23 |
| 4 | C3-C4-C5-C6 87°; C4-C5-C6-N7 -176°; C5-C6-N7-C8 -77°; C6-N7-C8-C9 -174°; N7-C8-C9-C10 63° | 2.30 |
| 5 | C3-C4-C5-C6 104°; C4-C5-C6-N7 -62°; C5-C6-N7-C8 178°; C6-N7-C8-C9 99°; N7-C8-C9-C10 -60° | 2.32 |